Calculated geometry (gas phase, Å, at the energy minimum)

24
C10H10FNO2
C -2.2591 0.3220 1.7739
O -0.1434 1.0916 2.5679
C 0.5518 1.3290 -0.6471
H -0.5952 -1.5311 0.8070
F -0.9152 -0.6658 -3.9043
H 0.1256 1.6919 -4.0057
C -0.4310 -0.0084 -2.8391
H -2.5937 0.3779 0.7379
C 0.1031 1.2536 -3.0196
H -2.6127 -0.6261 2.1817
H -2.6713 1.1436 2.3506
H 3.0701 -3.2050 2.0995
C -0.0344 -0.5988 0.8794
C -0.4879 -0.6241 -1.6015
C 0.5981 1.9199 -1.9040
H -0.9071 -1.6166 -1.5168
C 1.3410 -0.9159 1.3739
N 1.6459 -2.1377 1.5539
O 2.9676 -2.2562 2.0012
C 0.0095 0.0529 -0.4910
H 1.0189 2.9084 -2.0172
H 0.9289 1.8606 0.2162
H 2.0485 -0.1160 1.5675
C -0.7579 0.3501 1.8357
SMILES: CC(=O)[C@H](/C=N/O)c1cccc(F)c1

41
C14H17F4N3O3
H 0.7057 0.1908 3.9119
H -2.9176 1.8935 -1.5754
H -2.1350 0.7829 -2.6891
H 3.5751 1.7836 1.9892
H -0.3596 -4.6870 -0.6959
C -3.3676 -0.1597 -1.2182
C 2.8397 2.4432 2.4535
H -1.0017 -0.5155 2.1687
C -3.0611 0.9783 -2.1509
H 1.9065 -0.1631 2.6728
F 2.5559 -2.9084 -3.6456
C -1.4250 0.5004 0.3145
N 0.2243 -3.3940 -2.1857
F 1.9804 -1.8371 -5.4128
C 1.2844 0.6289 3.0978
H -0.3394 1.8758 2.4426
N -0.7338 -1.2322 -2.0543
C 0.3451 1.1291 2.0110
O -4.4508 -0.6978 -1.1884
H 0.2485 -0.7072 0.9498
C -0.4558 0.0093 1.3809
H 1.5473 2.5074 4.1325
C 2.1618 1.7638 3.6193
O 1.0840 1.7523 0.9652
C 1.8147 2.8733 1.4221
F 0.9295 -3.6225 -4.8607
C 1.5293 -2.5423 -4.3934
O 0.6674 -1.7160 -3.7196
C -0.4736 -3.6855 -1.0878
N -1.2894 -2.8671 -0.4354
H 2.2973 3.3156 0.5542
H -2.1007 1.2411 0.7501
C 0.0340 -2.1567 -2.6032
H -2.7745 -1.1841 0.5328
F 3.5157 3.5754 2.8944
H 2.9035 1.3992 4.3287
H -0.8700 0.9918 -0.4835
C -1.3844 -1.6402 -0.9628
H -3.8903 1.1088 -2.8389
H 1.1456 3.6160 1.8735
C -2.2655 -0.6441 -0.2638
SMILES: CC(=O)[C@H](CC[C@H]1CC[C@H](F)CO1)c1ncnc(OC(F)(F)F)n1